Isomers, calculated (gas phase, 298.15 K)

C9H10O3 (±2 kJ/mol):

isomer: enthalpy above the lowest of these (kJ/mol)
O=C(O)OCCc1ccccc1: 0
O=C(O)[C@@H](O)Cc1ccccc1: 10
O=C(O)Cc1cccc(CO)c1: 25
O=C(Cc1ccccc1)OCO: 36
COCOC(=O)c1ccccc1: 82
CC(=O)O[C@H]1C=C[C@H](C=O)C=C1: 153
O=C/C=C/C=C/C=C/CC(=O)O: 158
OC[C@@H]1O[C@H]1Oc1ccccc1: 218
CC#CCC(=O)/C=C(\O)C(C)=O: 239
C=C[C@@H](C=O)OC(=O)CC#CC: 304
OOC/C=C/Oc1ccccc1: 428
CC#C[C@@H](O)/C=C/C(=O)[C@@H]1CO1: 433

C12H16O4 (±1.1 kJ/mol):

CC(=O)OC[C@@H](O)[C@@H](O)Cc1ccccc1: 0
CC(=O)OC[C@@H](O)[C@H](O)Cc1ccccc1: 1

C13H15N9O (±4 kJ/mol):

C[C@@H](CNC(=O)c1ncnnc1NN)c1cccc2nn[nH]c12: 0
CN(c1cn[nH]n1)c1cncnc1[C@@H](CCO)c1nccnn1: 87

C10H17O2PS (±1 kJ/mol):

C[P@@](CC(=O)O)[C@H]1SCC[C@@H]2CC[C@@H]21: 0
C[P@@](CC(=O)O)[C@@H]1SCC[C@@H]2CC[C@@H]21: 7
C[P@@](CC(=O)O)[C@@H]1SCC[C@@H]2CC[C@H]21: 17
C[P@@](CC(=O)O)[C@@H]1SCC[C@H]2CC[C@@H]21: 20